**Computed conformers (gas phase, atoms numbered as in the SMILES, hydrogens last, machine-learned potential, ±0.4 kJ/mol)**

**C=C(c1ccc(C(F)(F)F)cc1)[C@H]1CO1**

| conformer | shape | ΔE (kJ/mol) |
| --- | --- | --- |
| 1 | C1-C2-C3-C4 -32°; C5-C6-C7-F8 -20°; C1-C2-C13-C14 -72° | 0.0 |
| 2 | C1-C2-C3-C4 130°; C5-C6-C7-F8 -155°; C1-C2-C13-C14 153° | 0.5 |
| 3 | C1-C2-C3-C4 43°; C5-C6-C7-F8 65°; C1-C2-C13-C14 -69° | 4.1 |
| 4 | C1-C2-C3-C4 -148°; C5-C6-C7-F8 -71°; C1-C2-C13-C14 34° | 4.9 |

**C=C(c1ccc(Cl)cc1)[C@H]1CO1**

| conformer | shape | ΔE (kJ/mol) |
| --- | --- | --- |
| 1 | C1-C2-C3-C4 42°; C1-C2-C10-C11 -69° | 0.0 |
| 2 | C1-C2-C3-C4 -150°; C1-C2-C10-C11 34° | 0.7 |

**CC(=O)NC(=O)[C@H]1CO1**

| conformer | shape | ΔE (kJ/mol) |
| --- | --- | --- |
| 1 | C1-C2-N4-C5 -1°; C2-N4-C5-O6 -2°; N4-C5-C7-C8 -60°; hydrogen bond N4-H···O9 2.18 Å | 0.0 |
| 2 | C1-C2-N4-C5 -178°; C2-N4-C5-O6 168°; N4-C5-C7-C8 128° | 19.3 |
| 3 | C1-C2-N4-C5 174°; C2-N4-C5-O6 -3°; N4-C5-C7-C8 -61°; hydrogen bond N4-H···O9 2.14 Å | 21.2 |

**CC(C)C(=O)[C@H]1CO1**

| conformer | shape | ΔE (kJ/mol) |
| --- | --- | --- |
| 1 | C1-C2-C4-O5 97°; C2-C4-C6-C7 -57° | 0.0 |
| 2 | C1-C2-C4-O5 14°; C2-C4-C6-C7 -72° | 7.1 |
| 3 | C1-C2-C4-O5 114°; C2-C4-C6-C7 139° | 8.9 |
| 4 | C1-C2-C4-O5 -122°; C2-C4-C6-C7 -70° | 10.1 |
| 5 | C1-C2-C4-O5 -112°; C2-C4-C6-C7 145° | 13.1 |

**CCC(=O)[C@H]1CO1**

| conformer | shape | ΔE (kJ/mol) |
| --- | --- | --- |
| 1 | C1-C2-C3-O4 -7°; C2-C3-C5-C6 -55° | 0.0 |
| 2 | C1-C2-C3-O4 92°; C2-C3-C5-C6 -55° | 2.8 |
| 3 | C1-C2-C3-O4 3°; C2-C3-C5-C6 144° | 7.5 |

**CN(C)C(=O)[C@H]1CO1**

| conformer | shape | ΔE (kJ/mol) |
| --- | --- | --- |
| 1 | C1-N2-C4-O5 -176°; N2-C4-C6-C7 -133° | 0.0 |
| 2 | C1-N2-C4-O5 2°; N2-C4-C6-C7 126° | 7.6 |